## Electron affinities of radicals, calculated (isolated molecules, 298.15 K, machine-learned potential, ±2 kJ/mol)

radical: anion | electron affinity (kJ/mol)
Fc1ccc(N2C=C[N]C=C2)cc1: Fc1ccc(N2C=C[N-]C=C2)cc1 | 101
[CH2]C(=O)OCSCBr: [CH2-]C(=O)OCSCBr | 218
C=CCSC=CC([NH])=O: C=CCSC=CC([NH-])=O | 287
[CH2]S(=O)(=O)c1nc(C(F)(F)F)co1: [CH2-]S(=O)(=O)c1nc(C(F)(F)F)co1 | 294